## Calculated isomers of C7H9NS (isolated molecules, 298.15 K, ±0.4 kcal/mol)

isomer	relative enthalpy (kcal/mol)
CSc1cc(C)ccn1	0.0
C=C(C)c1ccc(N)s1	15.8
C/C=N/Cc1cccs1	18.6
NC/C=C/c1cccs1	18.8
Sc1ccc(C2CC2)[nH]1	24.9